## Electron affinities of radicals, computed (isolated molecules, 298.15 K, from a machine-learned potential, ±0.02 eV)

radical,anion,electron affinity (eV)
CC([NH])CCC(F)(F)F,CC([NH-])CCC(F)(F)F,1.282
C#C[C](N)C(=O)NCO,C#C[C-](N)C(=O)NCO,1.562
C#CC([NH])C(=O)NCO,C#CC([NH-])C(=O)NCO,1.986
C#CC(N)C(=O)NC[O],C#CC(N)C(=O)NC[O-],2.638
[C]#CCC=C=C,[C-]#CCC=C=C,2.998
C#CC(N)C(=O)[N]CO,C#CC(N)C(=O)[N-]CO,3.316
[C]#CC(N)C(=O)NCO,[C-]#CC(N)C(=O)NCO,3.716
CSCOS([O])(=O)=O,CSCOS(=O)(=O)[O-],4.469